Computed tautomeric equilibria (gas phase, 298.15 K, from a machine-learned potential, ±0.4 kcal/mol):

{"tautomer_a": "OCc1nc(Cl)c[nH]1", "tautomer_b": "OCc1ncc(Cl)[nH]1", "delta_h_a_to_b_kcal_per_mol": 2.0, "delta_g_a_to_b_kcal_per_mol": 2.1, "b_at_equilibrium": 3}